Conformers, computed (isolated molecules, atoms numbered as in the SMILES, hydrogens last, ±0.4 kJ/mol):

CC(C)(C)[C@]12CCN[C@H]1CN[C@@H](OC(F)(F)F)C2

conformer: shape | energy above the lowest (kJ/mol)
1: C1-C2-C5-C6 49°; N11-C12-O13-C14 -91°; C12-O13-C14-F15 51° | 0.0
2: C1-C2-C5-C6 -71°; N11-C12-O13-C14 -129°; C12-O13-C14-F15 -180° | 2.6
3: C1-C2-C5-C6 66°; N11-C12-O13-C14 -128°; C12-O13-C14-F15 -58° | 3.3
4: C1-C2-C5-C6 -46°; N11-C12-O13-C14 -104°; C12-O13-C14-F15 -63°; C2 on C5 axial; C6 on C5 equatorial; N8 on C9 axial; O13 on C12 equatorial | 7.6
5: C1-C2-C5-C6 -55°; N11-C12-O13-C14 -93°; C12-O13-C14-F15 53° | 8.1

CC(C)(C)[C@]12CCN[C@@H]1CN[C@H](OC(F)(F)F)C2

1: C1-C2-C5-C6 -64°; N11-C12-O13-C14 99°; C12-O13-C14-F15 -174° | 0.0
2: C1-C2-C5-C6 -66°; N11-C12-O13-C14 98°; C12-O13-C14-F15 65° | 3.4
3: C1-C2-C5-C6 169°; N11-C12-O13-C14 -39°; C12-O13-C14-F15 -47° | 14.5
4: C1-C2-C5-C6 -66°; N11-C12-O13-C14 -80°; C12-O13-C14-F15 -81° | 17.1

CC(C)(C)[C@]12CCN[C@H]1OCNC2

1: C1-C2-C5-C6 40°; C2 on C5 equatorial; C6 on C5 axial; N8 on C9 equatorial | 0.0
2: C1-C2-C5-C6 -56° | 12.3
3: C1-C2-C5-C6 -52° | 12.8
4: C1-C2-C5-C6 -61° | 23.1
5: C1-C2-C5-C6 -178°; C2 on C5 axial; C6 on C5 equatorial; N8 on C9 axial | 23.9

CC(C)(C)[C@]12CCN[C@@H]1OCNC2

1: C1-C2-C5-C6 153°; C2 on C5 axial; C6 on C5 equatorial; N8 on C9 equatorial | 0.0
2: C1-C2-C5-C6 -86°; C2 on C5 axial; C6 on C5 equatorial; N8 on C9 equatorial | 12.0

CC(C)(C)[C@]12CCN[C@H]3CCS[C@]31C[C@@H](Cl)[C@H]2Br

1: C1-C2-C5-C6 -156°; C2 on C5 axial; C17 on C5 equatorial; C10 on C9 equatorial; S12 on C13 axial; C14 on C13 equatorial | 0.0
2: C1-C2-C5-C6 47° | 7.0
3: C1-C2-C5-C6 164° | 8.2

CC(C)(C)[C@]12CCN[C@H]3CCS[C@]31C[C@@H](Cl)[C@@H]2Br

1: C1-C2-C5-C6 -34°; C2 on C5 axial; C17 on C5 equatorial; C10 on C9 equatorial; S12 on C13 axial; C14 on C13 equatorial | 0.0
2: C1-C2-C5-C6 170° | 19.1
3: C1-C2-C5-C6 167° | 21.4